Conformers (computed, gas phase, atoms numbered as in the SMILES, hydrogens last, ±0.1 kcal/mol)

CO[C@H]1[C@@H](C)C[C@H](B(O)O)N1CCl:

conformer,shape,energy above the lowest (kcal/mol)
1,C1-O2-C3-C4 178°; C6-C7-B8-O9 113°; C7-B8-O9-H25 4°; C7-B8-O10-H26 -2°; C7-N11-C12-Cl13 -67°,0.00
2,C1-O2-C3-C4 109°; C6-C7-B8-O9 -14°; C7-B8-O9-H25 180°; C7-B8-O10-H26 -1°; C7-N11-C12-Cl13 51°,0.02
3,C1-O2-C3-C4 141°; C6-C7-B8-O9 -100°; C7-B8-O9-H25 -2°; C7-B8-O10-H26 -177°; C7-N11-C12-Cl13 59°; hydrogen bond O9-H···N11 2.27 Å,0.43
4,C1-O2-C3-C4 179°; C6-C7-B8-O9 -167°; C7-B8-O9-H25 -179°; C7-B8-O10-H26 175°; C7-N11-C12-Cl13 -55°,1.57

COC(=O)[C@H](CC(=O)O)c1ccccc1:

conformer,shape,energy above the lowest (kcal/mol)
1,C1-O2-C3-O4 -1°; O2-C3-C5-C6 -154°; C3-C5-C6-C7 63°; C5-C6-C7-O8 6°; C6-C7-O9-H22 180°,0.00
2,C1-O2-C3-O4 2°; O2-C3-C5-C6 -160°; C3-C5-C6-C7 168°; C5-C6-C7-O8 -23°; C6-C7-O9-H22 178°,0.92
3,C1-O2-C3-O4 2°; O2-C3-C5-C6 -159°; C3-C5-C6-C7 59°; C5-C6-C7-O8 -162°; C6-C7-O9-H22 180°,1.70
4,C1-O2-C3-O4 1°; O2-C3-C5-C6 31°; C3-C5-C6-C7 60°; C5-C6-C7-O8 4°; C6-C7-O9-H22 -180°,2.14

COC(=O)[C@H](Sc1ncsn1)c1nc[nH]n1:

conformer,shape,energy above the lowest (kcal/mol)
1,C1-O2-C3-O4 1°; O2-C3-C5-S6 -173°; C3-C5-S6-C7 70°; C5-S6-C7-N8 -178°; C3-C5-C12-N13 49°,0.00
2,C1-O2-C3-O4 0°; O2-C3-C5-S6 20°; C3-C5-S6-C7 66°; C5-S6-C7-N8 179°; C3-C5-C12-N13 -143°,0.62
3,C1-O2-C3-O4 1°; O2-C3-C5-S6 -178°; C3-C5-S6-C7 69°; C5-S6-C7-N8 7°; C3-C5-C12-N13 50°,0.93
4,C1-O2-C3-O4 3°; O2-C3-C5-S6 -176°; C3-C5-S6-C7 162°; C5-S6-C7-N8 -33°; C3-C5-C12-N13 39°,1.69
5,C1-O2-C3-O4 -6°; O2-C3-C5-S6 -44°; C3-C5-S6-C7 -59°; C5-S6-C7-N8 35°; C3-C5-C12-N13 76°,1.95